**Enthalpies of isomers of C13H9NO2 (computed, isolated molecules, 298.15 K, ±0.7 kcal/mol)**

isomer,relative enthalpy (kcal/mol)
C=C/C=C(/C(=O)C=O)c1ccc(C#N)cc1,16.5
C#Cc1ccc2ccc(OC(C)=O)nc2c1,0.0